Bonds broken and formed (calculated, isolated molecules, 298.15 K, bond dissociation enthalpies in kJ/mol, ±2 kJ/mol)

O=CCC(C[SiH3])CCO + hydrogen ([H][H]) -> O=CCCC[SiH3] + ethanol (CCO): ΔH -31.4 kJ/mol
  broken: C-C in O=CCC(C[SiH3])CCO 365.4, H-H in hydrogen ([H][H]) 435.4
  formed: C-H in O=CCCC[SiH3] 405.9, C-H in ethanol (CCO) 426.3

CC(C)(C)c1cccnc1[N+](=O)[O-] + hydrogen chloride (Cl) -> CC(C)(C)c1c(Cl)ccnc1[N+](=O)[O-] + hydrogen ([H][H]): ΔH 93.4 kJ/mol
  broken: C-H in CC(C)(C)c1cccnc1[N+](=O)[O-] 462.9, Cl-H in hydrogen chloride (Cl) 431.1
  formed: C-Cl in CC(C)(C)c1c(Cl)ccnc1[N+](=O)[O-] 365.2, H-H in hydrogen ([H][H]) 435.4